# Computed enthalpies of isomers (gas phase, 298.15 K)

## C10H19NO2 (±0.01 eV)

| isomer | relative enthalpy (eV) |
| --- | --- |
| COC[C@@H]1CC[C@@H](NC(C)=O)CC1 | 0.000 |
| COC[C@@H]1CC[C@H](NC(C)=O)CC1 | 0.041 |

## C11H10ClN3O2 (±0.03 eV)

| isomer | relative enthalpy (eV) |
| --- | --- |
| CC(=O)c1[nH]ccc1COc1cncc(Cl)n1 | 0.000 |
| NCN(C(=O)c1ccccc1)c1cnc(Cl)o1 | 0.003 |
| ONc1ccc(/C=N/c2cc(Cl)c[nH]2)cc1O | 1.646 |

## C13H24N2O (±0.011 eV)

| isomer | relative enthalpy (eV) |
| --- | --- |
| CC(=O)[C@]12CCCCC[C@@]1(NN)C[C@@H](C)C2 | 0.000 |
| CC(=O)[C@]12CCCCC[C@@]1(NN)C[C@H](C)C2 | 0.032 |
| CC(=O)[C@]12CCCCC[C@]1(NN)C[C@@H](C)C2 | 0.100 |
| CC(=O)[C@]12CCCCC[C@]1(NN)C[C@H](C)C2 | 0.105 |

## C8H17NO2Si (±0.01 eV)

| isomer | relative enthalpy (eV) |
| --- | --- |
| CC(=O)CC/C(=N\O)[Si](C)(C)C | 0.000 |
| CC(=O)CC/C(=N/O)[Si](C)(C)C | 0.046 |

## C6H9F3O (±0.009 eV)

| isomer | relative enthalpy (eV) |
| --- | --- |
| OCC[C@H]1C[C@@H]1C(F)(F)F | 0.000 |
| OCC[C@H]1C[C@H]1C(F)(F)F | 0.114 |

## C10H12N2O (±0.02 eV)

| isomer | relative enthalpy (eV) |
| --- | --- |
| C=CNC(=O)Nc1ccc(C)cc1 | 0.000 |
| C=CCNC(=O)Nc1ccccc1 | 0.279 |
| N[C@H]1NC(=O)[C@@H]1Cc1ccccc1 | 0.339 |
| Cc1ccc([C@H]2NC(=O)[C@@H]2N)cc1 | 0.447 |
| O=C(Nc1ccccc1)NC1CC1 | 0.480 |

## C8H14O3 (±0.009 eV)

| isomer | relative enthalpy (eV) |
| --- | --- |
| C=CO[C@H](/C=C/COC)OC | 0.000 |
| C=CO[C@H](/C=C\COC)OC | 0.074 |

## C12H14O (±0.01 eV)

| isomer | relative enthalpy (eV) |
| --- | --- |
| C=C(C)/C=C(/C)Oc1ccccc1 | 0.000 |
| C=C(C)/C=C(\C)Oc1ccccc1 | 0.073 |